Proton affinities of O=C(c1nc(S)nc2snnc12)C(O)c1ccncn1, calculated (gas phase, 298.15 K, ±0.7 kcal/mol):

ion formed: atom, proton affinity (kcal/mol)
O=C(c1nc(S)nc2snnc12)C(O)c1ccnc[nH+]1: N, 218.9
O=C(c1nc(S)nc2snnc12)C(O)c1cc[nH+]cn1: N, 215.9
O=C(c1[nH+]c(S)nc2snnc12)C(O)c1ccncn1: N, 215.8
O=C(c1nc(S)nc2sn[nH+]c12)C(O)c1ccncn1: N, 209.3
O=C(c1nc(S)[nH+]c2snnc12)C(O)c1ccncn1: N, 204.1
O=C(c1nc(S)nc2s[nH+]nc12)C(O)c1ccncn1: N, 201.2
O=C(c1nc([SH2+])nc2snnc12)C(O)c1ccncn1: S, 177.1